Bond strengths, calculated (isolated molecules, 298.15 K, from a machine-learned potential, ±2 kJ/mol)

CC(C)ONc1ccnnc1C(O)c1ccc(C(=O)O)cc1:

bond: radicals formed; bond dissociation enthalpy (kJ/mol)
- C-H: CC(C)ONc1[c]cnnc1C(O)c1ccc(C(=O)O)cc1 + [H] (hydrogen atom); 477.5
- C-H: CC(C)ONc1ccnnc1C(O)c1c[c]c(C(=O)O)cc1 + [H] (hydrogen atom); 476.9
- C-H: CC(C)ONc1ccnnc1C(O)c1[c]cc(C(=O)O)cc1 + [H] (hydrogen atom); 471.5
- C-O: CC(C)ONc1ccnnc1C(O)c1ccc([C]=O)cc1 + [OH] (hydroxyl radical); 459.4
- O-H: CC(C)ONc1ccnnc1C(O)c1ccc(C([O])=O)cc1 + [H] (hydrogen atom); 459.1
- C-H: CC(C)ONc1c[c]nnc1C(O)c1ccc(C(=O)O)cc1 + [H] (hydrogen atom); 458.4
- O-H: CC(C)ONc1ccnnc1C([O])c1ccc(C(=O)O)cc1 + [H] (hydrogen atom); 453.8
- C-C: CC(C)ONc1ccnnc1C(O)c1cc[c]cc1 + O=[C]O; 447.2
- C-H: [CH2]C(C)ONc1ccnnc1C(O)c1ccc(C(=O)O)cc1 + [H] (hydrogen atom); 431.0
- C-H: C[C](C)ONc1ccnnc1C(O)c1ccc(C(=O)O)cc1 + [H] (hydrogen atom); 406.1
- C-C: [CH3] (methyl radical) + C[CH]ONc1ccnnc1C(O)c1ccc(C(=O)O)cc1; 373.9
- C-N: CC(C)O[NH] + O=C(O)c1ccc(C(O)c2[c]ccnn2)cc1; 363.1
- C-C: CC(C)ONc1[c]nncc1 + O=C(O)c1ccc([CH]O)cc1; 360.5
- C-C: CC(C)ONc1ccnnc1[CH]O + O=C(O)c1cc[c]cc1; 359.8
- C-O: CC(C)ONc1ccnnc1[CH]c1ccc(C(=O)O)cc1 + [OH] (hydroxyl radical); 336.2
- C-H: CC(C)ONc1ccnnc1[C](O)c1ccc(C(=O)O)cc1 + [H] (hydrogen atom); 327.0
- N-H: CC(C)O[N]c1ccnnc1C(O)c1ccc(C(=O)O)cc1 + [H] (hydrogen atom); 323.2
- C-O: C[CH]C (isopropyl radical) + [O]Nc1ccnnc1C(O)c1ccc(C(=O)O)cc1; 248.9
- N-O: CC(C)[O] + [NH]c1ccnnc1C(O)c1ccc(C(=O)O)cc1; 212.8

CC(C)Oc1ccc[nH]1:

- C-H: CC(C)Oc1cc[c][nH]1 + [H] (hydrogen atom); 502.2
- C-H: CC(C)Oc1[c]cc[nH]1 + [H] (hydrogen atom); 500.7
- C-H: CC(C)Oc1c[c]c[nH]1 + [H] (hydrogen atom); 498.2
- C-O: CC(C)[O] + [c]1ccc[nH]1; 451.9
- C-H: [CH2]C(C)Oc1ccc[nH]1 + [H] (hydrogen atom); 429.4
- C-H: C[C](C)Oc1ccc[nH]1 + [H] (hydrogen atom); 405.2
- C-C: [CH3] (methyl radical) + C[CH]Oc1ccc[nH]1; 369.2
- N-H: CC(C)OC1=CC=C[N]1 + [H] (hydrogen atom); 335.9
- C-O: C[CH]C (isopropyl radical) + [O]c1ccc[nH]1; 207.1

CC(C)Oc1ccccc1:

- C-H: CC(C)Oc1cc[c]cc1 + [H] (hydrogen atom); 475.6
- C-H: CC(C)Oc1c[c]ccc1 + [H] (hydrogen atom); 469.8
- C-H: CC(C)Oc1[c]cccc1 + [H] (hydrogen atom); 468.1
- C-H: [CH2]C(C)Oc1ccccc1 + [H] (hydrogen atom); 428.2
- C-O: CC(C)[O] + [c]1ccccc1 (phenyl radical); 427.8
- C-H: C[C](C)Oc1ccccc1 + [H] (hydrogen atom); 399.7
- C-C: [CH3] (methyl radical) + C[CH]Oc1ccccc1; 364.3
- C-O: C[CH]C (isopropyl radical) + [O]c1ccccc1 (phenoxy radical); 283.0

CC(C)Oc1nncs1:

- C-H: CC(C)Oc1nn[c]s1 + [H] (hydrogen atom); 472.2
- C-O: CC(C)[O] + [c]1nncs1; 449.6
- C-H: [CH2]C(C)Oc1nncs1 + [H] (hydrogen atom); 431.9
- C-H: C[C](C)Oc1nncs1 + [H] (hydrogen atom); 416.8
- C-C: [CH3] (methyl radical) + C[CH]Oc1nncs1; 379.1
- C-O: C[CH]C (isopropyl radical) + [O]c1nncs1; 283.5

CC(C)SC1CN1:

- C-H: CC(C)SC1[CH]N1 + [H] (hydrogen atom); 438.4
- C-H: [CH2]C(C)SC1CN1 + [H] (hydrogen atom); 419.3
- C-H: CC(C)S[C]1CN1 + [H] (hydrogen atom); 416.0
- N-H: CC(C)SC1C[N]1 + [H] (hydrogen atom); 396.5
- C-H: C[C](C)SC1CN1 + [H] (hydrogen atom); 386.7
- C-C: [CH3] (methyl radical) + C[CH]SC1CN1; 349.9
- C-S: CC(C)[S] + [CH]1CN1; 340.2
- C-S: C[CH]C (isopropyl radical) + [S]C1CN1; 291.6

CC(C)Sc1cnc[nH]1:

- C-H: CC(C)Sc1[c]nc[nH]1 + [H] (hydrogen atom); 492.5
- C-H: CC(C)Sc1cn[c][nH]1 + [H] (hydrogen atom); 485.1
- C-H: [CH2]C(C)Sc1cnc[nH]1 + [H] (hydrogen atom); 420.6
- C-S: CC(C)[S] + [c]1cnc[nH]1; 404.7
- C-H: C[C](C)Sc1cnc[nH]1 + [H] (hydrogen atom); 392.5
- N-H: CC(C)SC1=CN=C[N]1 + [H] (hydrogen atom); 375.1
- C-C: [CH3] (methyl radical) + C[CH]Sc1cnc[nH]1; 355.8
- C-S: C[CH]C (isopropyl radical) + [S]c1cnc[nH]1; 251.7

CC(C)Sc1nnsn1:

- C-H: [CH2]C(C)Sc1nnsn1 + [H] (hydrogen atom); 421.8
- C-H: C[C](C)Sc1nnsn1 + [H] (hydrogen atom); 399.0
- C-S: CC(C)[S] + [c]1nnsn1; 389.7
- C-C: [CH3] (methyl radical) + C[CH]Sc1nnsn1; 352.7
- C-S: C[CH]C (isopropyl radical) + [S]c1nnsn1; 310.1

CC(C)c1[nH]ncc1N:

- C-H: CC(C)c1[nH]n[c]c1N + [H] (hydrogen atom); 487.3
- C-C: C[CH]C (isopropyl radical) + Nc1[c][nH]nc1; 456.2
- C-N: CC(C)c1[c]cn[nH]1 + [NH2] (amino radical); 443.1
- C-H: [CH2]C(C)c1[nH]ncc1N + [H] (hydrogen atom); 423.1
- N-H: CC(C)C1=C(N)C=N[N]1 + [H] (hydrogen atom); 380.8
- C-H: C[C](C)c1[nH]ncc1N + [H] (hydrogen atom); 355.3
- N-H: CC(C)c1[nH]ncc1[NH] + [H] (hydrogen atom); 354.9
- C-C: [CH3] (methyl radical) + C[CH]c1[nH]ncc1N; 309.3